Geometry and vibrations (calculated, isolated molecules, Å, at the energy minimum)

Fc1ccc(/C=C/[C@@H]2C[C@H]2[SiH3])cc1, C11H13FSi

26
Fc1ccc(/C=C/[C@@H]2C[C@H]2[SiH3])cc1
C -0.764 2.466 3.786
C 0.459 2.246 3.175
C 0.524 1.352 2.116
C 1.636 -2.048 -1.895
H -0.857 -0.534 -4.754
H 2.540 -1.779 -1.368
C -0.619 0.684 1.660
H 1.584 -3.082 -2.207
C -0.599 -0.255 0.534
C 1.003 -1.000 -2.776
C -1.914 1.821 3.379
H -1.501 -0.845 0.404
H 1.337 2.761 3.535
F -0.828 3.330 4.814
H -0.453 -2.821 -4.123
H -2.848 2.013 3.885
H 1.308 0.163 -0.257
C 0.362 -1.390 -1.449
H -0.536 -1.993 -1.506
C 0.402 -0.429 -0.338
C -1.829 0.929 2.315
Si 0.180 -1.505 -4.352
H 1.494 -0.034 -2.759
H 1.158 -1.629 -5.452
H -2.722 0.416 1.983
H 1.481 1.164 1.651

Frequencies (harmonic, cm-1): 20, 42, 59, 93, 134, 150, 182, 226, 260, 297, 341, 407, 413, 426, 483, 524, 545, 602, 646, 661, 719, 738, 782, 823, 827, 857, 863, 874, 897, 926, 952, 954, 964, 970, 974, 980, 982, 1032, 1071, 1087, 1112, 1119, 1178, 1187, 1216, 1237, 1261, 1270, 1301, 1323, 1325, 1342, 1416, 1450, 1497, 1552, 1637, 1657, 1706, 2239, 2247, 2250, 3134, 3135, 3141, 3144, 3152, 3181, 3193, 3216, 3216, 3224
Zero-point energy: 532.6 kJ/mol
Entropy at 298.15 K (vibrations below 60 cm^-1 counted as 60): 478.0 J/(mol K)
Rotational constants (GHz): 2.604, 0.205, 0.199

Fc1ccc(/C=C\[C@@H]2C[C@H]2[SiH3])cc1, C11H13FSi

26
Fc1ccc(/C=C\[C@@H]2C[C@H]2[SiH3])cc1
H 1.818 3.353 -0.985
C -0.396 -1.531 0.050
H -1.200 1.760 1.686
H 1.312 -3.826 -1.818
C -2.194 0.174 0.565
H 0.824 3.637 1.188
C -1.387 1.416 0.673
F 3.412 -2.955 -0.599
H 2.823 -1.102 1.097
H -2.349 2.291 -1.114
C -0.327 1.753 -0.354
C 0.691 -1.019 0.764
C 2.169 -2.491 -0.388
C -1.644 2.506 -0.325
H 0.527 -0.255 1.509
C -0.160 -2.557 -0.871
H -1.642 3.529 0.023
C 1.979 -1.491 0.549
C 1.121 -3.039 -1.104
Si 1.208 2.646 0.158
H -0.240 1.028 -1.154
H -3.260 0.304 0.720
C -1.774 -1.063 0.263
H -0.993 -2.978 -1.418
H 2.217 1.735 0.737
H -2.537 -1.825 0.147

Frequencies (harmonic, cm-1): 34, 44, 72, 110, 132, 148, 202, 238, 255, 325, 363, 414, 426, 448, 499, 559, 596, 640, 655, 675, 708, 740, 757, 786, 819, 830, 850, 871, 899, 943, 954, 962, 965, 976, 979, 982, 997, 1034, 1059, 1072, 1112, 1120, 1142, 1177, 1204, 1227, 1252, 1267, 1274, 1319, 1333, 1393, 1432, 1455, 1497, 1550, 1634, 1656, 1690, 2235, 2244, 2250, 3114, 3133, 3135, 3155, 3157, 3182, 3205, 3216, 3218, 3224
Zero-point energy: 533.7 kJ/mol
Entropy at 298.15 K (vibrations below 60 cm^-1 counted as 60): 469.9 J/(mol K)
Rotational constants (GHz): 1.092, 0.446, 0.343

Fc1ccc(/C=C\[C@@H]2C[C@@H]2c2ccncc2)cc1, C16H14FN

32
Fc1ccc(/C=C\[C@@H]2C[C@@H]2c2ccncc2)cc1
C -1.594 -2.571 0.112
C -2.675 -1.781 0.457
C 0.783 1.008 -2.158
H -0.309 2.538 0.788
H 0.202 -2.654 -1.045
C -1.893 0.001 -0.917
C 1.447 2.874 -0.500
H 1.353 3.944 -0.401
C 0.449 -0.976 2.546
H 2.746 0.414 -0.122
C 0.086 0.219 1.939
H 2.462 2.511 -0.580
C 2.060 0.061 0.633
C -0.775 -0.756 -1.279
H -1.494 -3.561 0.530
H -0.833 0.711 2.228
H -2.023 0.991 -1.329
N 1.553 -1.661 2.239
H -0.437 2.727 -1.598
C 2.336 -1.126 1.298
H 3.235 -1.681 1.058
C 0.477 2.010 0.264
H -0.183 -1.409 3.311
C 0.277 -0.233 -2.162
H 0.713 -0.949 -2.850
C 0.394 2.123 -1.255
C 0.895 0.762 0.943
C -0.655 -2.053 -0.769
F -3.591 -2.271 1.310
H -3.724 0.065 0.230
C -2.852 -0.507 -0.050
H 1.570 1.229 -2.871

Frequencies (harmonic, cm-1): 39, 55, 71, 75, 98, 140, 175, 217, 226, 301, 304, 385, 388, 392, 412, 421, 453, 498, 535, 555, 602, 647, 676, 679, 711, 746, 748, 766, 785, 804, 826, 839, 847, 862, 873, 881, 952, 960, 974, 974, 992, 999, 1008, 1012, 1034, 1052, 1068, 1093, 1113, 1115, 1133, 1136, 1176, 1196, 1217, 1238, 1246, 1250, 1266, 1284, 1320, 1331, 1358, 1370, 1417, 1432, 1449, 1452, 1500, 1536, 1551, 1604, 1634, 1648, 1655, 1685, 3135, 3138, 3142, 3160, 3164, 3166, 3168, 3184, 3189, 3200, 3203, 3215, 3218, 3235
Zero-point energy: 675.8 kJ/mol
Entropy at 298.15 K (vibrations below 60 cm^-1 counted as 60): 504.7 J/(mol K)
Rotational constants (GHz): 0.624, 0.402, 0.319

N#C[C@@H]1C[C@@H]1/C=C\[C@@H]1CO1, C8H9NO

19
N#C[C@@H]1C[C@@H]1/C=C\[C@@H]1CO1
H 1.135 -0.952 -1.034
C 0.698 1.176 -1.222
H -0.741 0.727 -2.843
N -0.868 2.879 -0.050
C -1.100 -1.150 0.728
H 0.136 0.833 2.184
H 0.986 0.272 -3.224
H -1.877 -0.568 -1.102
C 0.295 -0.293 -1.183
H -0.026 -2.263 2.264
H -2.092 -1.419 1.073
C -0.972 -0.683 -0.517
H 0.875 -0.272 3.465
C 0.500 -0.150 2.457
H 1.750 1.390 -1.119
C -0.168 2.131 -0.589
C -0.035 -1.314 1.738
C 0.238 0.462 -2.471
O 1.267 -0.807 1.447

Frequencies (harmonic, cm-1): 2, 52, 111, 136, 206, 227, 284, 341, 402, 504, 539, 625, 713, 769, 779, 789, 820, 859, 896, 939, 958, 988, 1013, 1062, 1080, 1100, 1116, 1122, 1157, 1171, 1178, 1220, 1268, 1283, 1353, 1388, 1420, 1466, 1496, 1527, 1711, 2287, 3113, 3129, 3149, 3153, 3172, 3199, 3210, 3215, 3247
Zero-point energy: 400.4 kJ/mol
Entropy at 298.15 K (vibrations below 60 cm^-1 counted as 60): 405.8 J/(mol K)
Rotational constants (GHz): 2.020, 1.049, 0.901

N#C[C@@H]1C[C@@H]1/C=C/CCl, C7H8ClN

17
N#C[C@@H]1C[C@@H]1/C=C/CCl
H 1.047 2.902 0.578
C 1.698 0.769 0.706
H -1.769 0.299 0.376
C -0.747 -0.063 0.418
Cl -1.664 -3.676 0.193
C 0.901 1.925 0.144
C -1.491 -2.134 -0.712
H 2.020 0.023 -0.004
C -0.466 -1.269 -0.073
N 0.366 1.936 -2.395
H -1.211 -2.414 -1.723
H -2.467 -1.659 -0.723
H -0.012 1.227 2.001
H 0.541 -1.666 -0.025
C 0.242 0.861 1.016
C 0.608 1.934 -1.264
H 2.405 1.002 1.487

Frequencies (harmonic, cm-1): 31, 67, 97, 139, 190, 221, 302, 356, 424, 516, 572, 613, 738, 774, 797, 839, 889, 920, 950, 990, 1035, 1080, 1086, 1123, 1128, 1154, 1194, 1220, 1280, 1330, 1346, 1382, 1419, 1492, 1498, 1724, 2292, 3093, 3147, 3154, 3161, 3164, 3175, 3201, 3256
Zero-point energy: 350.3 kJ/mol
Entropy at 298.15 K (vibrations below 60 cm^-1 counted as 60): 406.7 J/(mol K)
Rotational constants (GHz): 2.978, 0.578, 0.516

N#C[C@@H]1C[C@H]1/C=C\CCl, C7H8ClN

17
N#C[C@@H]1C[C@H]1/C=C\CCl
H -0.087 -2.445 0.972
C 1.283 0.420 -1.448
Cl 3.187 1.997 -0.351
C -0.466 -1.491 1.307
C 0.515 -0.484 -0.833
H 0.424 -1.466 -1.284
N -3.431 0.429 1.804
H 1.430 2.523 -1.803
C 1.514 1.814 -0.984
C -2.630 -0.175 1.227
H 1.801 0.131 -2.353
C -0.225 -0.300 0.427
H -1.967 -1.464 -0.335
H -0.111 0.642 0.941
H 0.846 2.115 -0.185
H -0.468 -1.335 2.374
C -1.615 -0.912 0.525

Frequencies (harmonic, cm-1): 25, 34, 109, 148, 213, 235, 323, 336, 488, 513, 547, 575, 705, 792, 814, 862, 890, 929, 948, 995, 1022, 1043, 1084, 1105, 1136, 1155, 1214, 1234, 1284, 1291, 1322, 1398, 1466, 1498, 1504, 1713, 2292, 3104, 3143, 3156, 3165, 3186, 3192, 3202, 3256
Zero-point energy: 350.8 kJ/mol
Entropy at 298.15 K (vibrations below 60 cm^-1 counted as 60): 404.9 J/(mol K)
Rotational constants (GHz): 2.933, 0.534, 0.504